A distorted molecule: calculated positions (Å), relaxed positions (Å), forces (eV/Å, ±0.009) and work on the way back, half of force times distance (eV); atoms in the order of the SMILES, hydrogens last

CS/N=C/C=C/C(F)(F)F:

atom	x (Å)	y (Å)	z (Å)	x0 (Å)	y0 (Å)	z0 (Å)	Fx (eV/Å)	Fy (eV/Å)	Fz (eV/Å)	work (eV)
C1	-0.70	1.49	-3.64	-0.70	1.49	-3.64	-0.03	0.02	0.07	0.00
S2	0.15	0.08	-2.95	0.15	0.08	-2.95	0.05	-0.14	0.59	0.00
N3	-0.16	0.39	-1.33	-0.16	0.39	-1.33	-3.23	5.57	-5.08	0.00
C4	0.20	-0.26	-0.41	0.32	-0.44	-0.47	6.18	-9.59	0.01	1.23
C5	0.07	-0.20	0.94	0.07	-0.20	0.94	-1.47	1.92	3.29	0.00
C6	0.53	-1.03	1.89	0.53	-1.03	1.89	0.12	-0.14	-0.53	0.00
C7	0.28	-0.80	3.34	0.28	-0.80	3.34	-0.09	0.10	0.13	0.00
F8	1.43	-0.69	4.02	1.43	-0.69	4.02	-0.01	-0.01	-0.06	0.00
F9	-0.44	0.29	3.59	-0.44	0.29	3.59	0.02	-0.03	0.01	0.00
F10	-0.38	-1.84	3.88	-0.38	-1.84	3.88	0.04	0.03	-0.07	0.00
H11	-0.59	1.43	-4.72	-0.59	1.43	-4.72	0.02	-0.02	-0.03	0.00
H12	-1.76	1.45	-3.39	-1.76	1.45	-3.39	0.01	0.00	-0.01	0.00
H13	-0.26	2.42	-3.28	-0.26	2.42	-3.28	0.00	-0.01	-0.01	0.00
H14	0.90	-1.32	-0.74	0.90	-1.32	-0.74	-1.46	2.17	0.98	0.00
H15	-0.51	0.67	1.20	-0.51	0.67	1.20	-0.14	0.13	0.78	0.00
H16	1.11	-1.91	1.66	1.11	-1.91	1.66	0.01	0.00	-0.06	0.00

Sum of the work: 1.23 eV. Energy above the relaxed shape: 1.35 eV